Calculated conformers (isolated molecules, atoms numbered as in the SMILES, hydrogens last, machine-learned potential, ±0.1 kcal/mol)

N#CCC1=C[C@@H]1Cl

conformer: shape | ΔE (kcal/mol)
- 1: C2-C3-C4-C5 -8° | 0.00
- 2: C2-C3-C4-C5 -128° | 0.68
- 3: C2-C3-C4-C5 125° | 1.97

N#CCC1=C[C@@H]1N

- 1: C2-C3-C4-C5 -3°; C5-C6-N7-H12 -16° | 0.00
- 2: C2-C3-C4-C5 0°; C5-C6-N7-H12 -157° | 0.44
- 3: C2-C3-C4-C5 -7°; C5-C6-N7-H12 -164° | 0.50
- 4: C2-C3-C4-C5 -134°; C5-C6-N7-H12 -157° | 0.74
- 5: C2-C3-C4-C5 125°; C5-C6-N7-H12 -40° | 0.78

N#CCC1=C[C@@H]1c1ccc(F)cc1

- 1: C2-C3-C4-C5 -1°; C5-C6-C7-C8 -26° | 0.00
- 2: C2-C3-C4-C5 -128°; C5-C6-C7-C8 -21° | 0.74
- 3: C2-C3-C4-C5 111°; C5-C6-C7-C8 144° | 1.11

N#CCC1=C[C@@H]1c1ccncc1

- 1: C2-C3-C4-C5 -2°; C5-C6-C7-C8 -25° | 0.00
- 2: C2-C3-C4-C5 -131°; C5-C6-C7-C8 -25° | 0.70

N#CC[C@@H]1C=C1B(O)O

- 1: C2-C3-C4-C5 122°; C5-C6-B7-O8 27°; C6-B7-O8-H14 -180°; C6-B7-O9-H15 1°; hydrogen bond O9-H···N1 2.18 Å | 0.00
- 2: C2-C3-C4-C5 122°; C5-C6-B7-O8 27°; C6-B7-O8-H14 1°; C6-B7-O9-H15 1°; hydrogen bond O9-H···N1 2.22 Å | 1.95
- 3: C2-C3-C4-C5 -85°; C5-C6-B7-O8 -163°; C6-B7-O8-H14 179°; C6-B7-O9-H15 1° | 2.67

N#CC[C@@H]1C=C1CO

- 1: C2-C3-C4-C5 122°; C5-C6-C7-O8 161°; C6-C7-O8-H15 67° | 0.00
- 2: C2-C3-C4-C5 146°; C5-C6-C7-O8 -2°; C6-C7-O8-H15 59° | 0.81
- 3: C2-C3-C4-C5 -87°; C5-C6-C7-O8 -3°; C6-C7-O8-H15 57° | 1.19
- 4: C2-C3-C4-C5 -85°; C5-C6-C7-O8 132°; C6-C7-O8-H15 -61° | 1.82
- 5: C2-C3-C4-C5 -85°; C5-C6-C7-O8 130°; C6-C7-O8-H15 58° | 2.19